Conformers, computed (gas phase, atoms numbered as in the SMILES, hydrogens last, ±0.1 kcal/mol)

**NCc1c(S(N)(=O)=O)[nH]c(/C=N/O)c1[C@@H](O)[C@@H]1NCC[C@H]2CN[C@@H]21**

conformer: shape, ΔE (kcal/mol)
1: H25-N1-C2-C3 -62°; N1-C2-C3-C4 110°; C3-C4-S5-N6 80°; C4-S5-N6-H29 -67°; N9-C10-C11-N12 5°; hydrogen bond O16-H···N23 2.03 Å, 0.00
2: H25-N1-C2-C3 68°; N1-C2-C3-C4 66°; C3-C4-S5-N6 -69°; C4-S5-N6-H29 53°; N9-C10-C11-N12 6°; hydrogen bond N6-H···N1 2.12 Å; hydrogen bond O16-H···N18 2.06 Å, 0.07
3: H25-N1-C2-C3 61°; N1-C2-C3-C4 -81°; C3-C4-S5-N6 -78°; C4-S5-N6-H29 -63°; N9-C10-C11-N12 -1°; C15 on C17 axial; C22 on C21 equatorial; N23 on C24 equatorial, 1.13
4: H25-N1-C2-C3 -70°; N1-C2-C3-C4 -66°; C3-C4-S5-N6 75°; C4-S5-N6-H29 169°; N9-C10-C11-N12 1°; hydrogen bond N6-H···N1 2.14 Å, 1.42
5: H25-N1-C2-C3 -58°; N1-C2-C3-C4 126°; C3-C4-S5-N6 -158°; C4-S5-N6-H29 98°; N9-C10-C11-N12 6°; C15 on C17 axial; C22 on C21 equatorial; N23 on C24 equatorial; hydrogen bond O16-H···N18 2.15 Å, 2.89

**NCc1c(S(N)(=O)=O)[nH]c(/C=N/O)c1[C@@H](O)[C@H]1NCC[C@@H]2CN[C@H]21**

1: H25-N1-C2-C3 -74°; N1-C2-C3-C4 11°; C3-C4-S5-N6 -64°; C4-S5-N6-H29 -69°; N9-C10-C11-N12 5°; hydrogen bond N1-H···O7 2.22 Å; hydrogen bond N6-H···N1 2.13 Å; hydrogen bond O16-H···N23 2.03 Å, 0.00
2: H25-N1-C2-C3 -160°; N1-C2-C3-C4 -20°; C3-C4-S5-N6 73°; C4-S5-N6-H29 166°; N9-C10-C11-N12 -179°; C15 on C17 axial; C22 on C21 equatorial; N23 on C24 equatorial; hydrogen bond N1-H···O8 2.22 Å; hydrogen bond N6-H···N1 2.19 Å; hydrogen bond O16-H···N23 1.99 Å, 2.86
3: H25-N1-C2-C3 -65°; N1-C2-C3-C4 87°; C3-C4-S5-N6 -67°; C4-S5-N6-H29 146°; N9-C10-C11-N12 0°; hydrogen bond O16-H···N23 2.01 Å, 4.00
4: H25-N1-C2-C3 -174°; N1-C2-C3-C4 0°; C3-C4-S5-N6 61°; C4-S5-N6-H29 -57°; N9-C10-C11-N12 1°; hydrogen bond N1-H···O8 2.27 Å; hydrogen bond N6-H···N1 2.10 Å; hydrogen bond O16-H···N23 2.22 Å, 6.84
5: H25-N1-C2-C3 178°; N1-C2-C3-C4 104°; C3-C4-S5-N6 71°; C4-S5-N6-H29 96°; N9-C10-C11-N12 11°, 7.19

**C[S@@](=O)/C=C\C=C/Oc1ccccc1**

1: C1-S2-C4-C5 -124°; C4-C5-C6-C7 -179°; C6-C7-O8-C9 -154°; C7-O8-C9-C10 31°, 0.00
2: C1-S2-C4-C5 113°; C4-C5-C6-C7 -175°; C6-C7-O8-C9 -156°; C7-O8-C9-C10 32°, 0.04
3: C1-S2-C4-C5 116°; C4-C5-C6-C7 -179°; C6-C7-O8-C9 158°; C7-O8-C9-C10 149°, 0.13
4: C1-S2-C4-C5 120°; C4-C5-C6-C7 -45°; C6-C7-O8-C9 152°; C7-O8-C9-C10 149°, 1.58

**C[Si](C)(C)[C@@H]1C(=O)N[C@H]1C1CCC1**

1: C1-Si2-C5-C6 44°; N8-C9-C10-C11 -57°, 0.00
2: C1-Si2-C5-C6 -75°; N8-C9-C10-C11 178°, 0.13
3: C1-Si2-C5-C6 165°; N8-C9-C10-C11 -177°, 0.53
4: C1-Si2-C5-C6 46°; N8-C9-C10-C11 55°, 0.67
5: C1-Si2-C5-C6 45°; N8-C9-C10-C11 61°, 1.10

**CC(=O)CC1=C[C@@H]1B(O)O**

1: C1-C2-C4-C5 -179°; C2-C4-C5-C6 100°; C6-C7-B8-O9 127°; C7-B8-O9-H18 -180°; C7-B8-O10-H19 -10°; hydrogen bond O10-H···O3 1.90 Å, 0.00
2: C1-C2-C4-C5 -74°; C2-C4-C5-C6 114°; C6-C7-B8-O9 152°; C7-B8-O9-H18 1°; C7-B8-O10-H19 -179°, 2.89
3: C1-C2-C4-C5 -40°; C2-C4-C5-C6 -123°; C6-C7-B8-O9 147°; C7-B8-O9-H18 -2°; C7-B8-O10-H19 179°, 3.80
4: C1-C2-C4-C5 44°; C2-C4-C5-C6 122°; C6-C7-B8-O9 -27°; C7-B8-O9-H18 178°; C7-B8-O10-H19 0°, 3.86

**CCO[C@@](O)(/C=N/O)Cc1cnc[nH]1**

1: C1-C2-O3-C4 -178°; C2-O3-C4-O5 -56°; O3-C4-O5-H20 114°; O3-C4-C6-N7 -121°; C6-N7-O8-H22 178°; hydrogen bond O5-H···N7 2.04 Å; hydrogen bond N14-H···O3 2.27 Å, 0.00
2: C1-C2-O3-C4 168°; C2-O3-C4-O5 -61°; O3-C4-O5-H20 -77°; O3-C4-C6-N7 92°; C6-N7-O8-H22 -179°, 0.90
3: C1-C2-O3-C4 107°; C2-O3-C4-O5 -54°; O3-C4-O5-H20 117°; O3-C4-C6-N7 -121°; C6-N7-O8-H22 178°; hydrogen bond O5-H···N7 2.03 Å; hydrogen bond N14-H···O3 2.26 Å, 1.08
4: C1-C2-O3-C4 -166°; C2-O3-C4-O5 64°; O3-C4-O5-H20 84°; O3-C4-C6-N7 -112°; C6-N7-O8-H22 177°, 1.12
5: C1-C2-O3-C4 -174°; C2-O3-C4-O5 -54°; O3-C4-O5-H20 -66°; O3-C4-C6-N7 23°; C6-N7-O8-H22 -177°; hydrogen bond N14-H···O3 2.21 Å, 2.85